# Computed enthalpies of isomers of C15H13Cl (gas phase, 298.15 K, machine-learned potential, ±1.1 kJ/mol)

isomer: relative enthalpy (kJ/mol)
Clc1ccc(/C=C/Cc2ccccc2)cc1: 0
Clc1ccc(/C=C\Cc2ccccc2)cc1: 7